Calculated positions (Å) and forces (eV/Å, ±0.009), distorted molecules. Atoms in the order of the SMILES, hydrogens last

# C=CC(=O)OCC(N)=O

Energy above the relaxed shape: 3.794 eV

C1: at (-3.030, -0.425, -0.395); force (-7.378, -2.092, -3.184)
C2: at (-1.984, -0.532, -1.102); force (7.241, -1.897, 0.280)
C3: at (-0.743, 0.014, -0.341); force (2.066, 5.111, -1.098)
O4: at (-0.692, 0.953, 0.467); force (-2.756, -1.786, 0.705)
O5: at (0.476, -0.092, -0.938); force (-4.899, -5.046, -3.239)
C6: at (1.483, 0.663, -0.606); force (6.235, -0.540, 0.282)
C7: at (2.284, -0.160, 0.564); force (4.349, 2.534, -0.706)
N8: at (1.541, -0.136, 1.767); force (2.222, -0.495, -4.349)
O9: at (3.599, -0.439, 0.349); force (-7.199, 0.679, 1.815)
H10: at (-3.991, -0.969, -1.044); force (2.294, 1.644, 2.579)
H11: at (-3.229, 0.330, 0.289); force (-0.125, 0.725, 1.579)
H12: at (-1.685, -1.305, -1.853); force (-0.857, 1.018, 0.481)
H13: at (1.209, 1.655, -0.313); force (0.025, 0.561, 0.363)
H14: at (2.224, 0.653, -1.542); force (-1.508, 0.223, 2.181)
H15: at (0.683, 0.331, 1.846); force (-1.048, 0.599, -0.318)
H16: at (1.966, -0.501, 2.532); force (1.338, -1.238, 2.630)

# C=CCOC/C=C\C1CCC1

Energy above the relaxed shape: 3.313 eV

C1: at (2.837, -0.661, -3.787); force (-1.927, 4.806, 4.621)
C2: at (2.438, 0.261, -2.664); force (4.909, -2.840, -9.130)
C3: at (1.633, -0.150, -1.647); force (3.020, -0.723, 6.379)
O4: at (1.233, -1.421, -1.599); force (-1.335, -2.343, -1.955)
C5: at (0.349, -1.764, -0.580); force (0.595, -3.012, 1.863)
C6: at (-1.048, -1.308, -0.631); force (-0.500, 2.187, -3.952)
C7: at (-1.553, -0.331, 0.122); force (-1.811, 0.863, 0.637)
C8: at (-1.061, 0.204, 1.424); force (1.717, -0.653, -0.894)
C9: at (-1.063, 1.677, 1.711); force (1.473, 4.994, -3.366)
C10: at (-1.434, 1.476, 3.156); force (2.324, -1.426, 1.598)
C11: at (-1.874, 0.026, 2.655); force (-2.041, 0.460, 2.743)
H12: at (3.305, -0.213, -4.636); force (0.459, -0.209, -0.212)
H13: at (2.350, -1.584, -3.766); force (-0.309, -1.401, -0.370)
H14: at (2.953, 1.221, -2.742); force (-0.703, -0.066, 0.608)
H15: at (2.375, -0.078, -0.668); force (-1.385, 0.505, -1.357)
H16: at (0.929, 0.538, -1.462); force (-3.130, 2.464, 0.810)
H17: at (0.802, -1.501, 0.395); force (-0.106, -0.002, -0.289)
H18: at (0.310, -2.905, -0.593); force (0.345, 1.341, -0.079)
H19: at (-1.503, -1.325, -1.724); force (0.623, -0.659, 2.355)
H20: at (-2.541, 0.124, -0.165); force (0.936, -0.604, 0.154)
H21: at (-0.013, -0.052, 1.570); force (-0.030, -0.688, 0.237)
H22: at (-0.020, 2.319, 1.423); force (-2.529, -1.848, 0.980)
H23: at (-1.807, 2.273, 1.056); force (0.600, -1.051, 1.219)
H24: at (-0.386, 1.401, 3.779); force (-2.691, 0.127, -1.224)
H25: at (-2.158, 2.096, 3.709); force (0.434, -0.198, -0.505)
H26: at (-2.966, 0.090, 2.439); force (0.666, -0.054, -0.155)
H27: at (-1.783, -0.782, 3.402); force (0.395, 0.029, -0.715)